Relaxed molecules, calculated positions (Å). Atoms in no particular order

atom x y z
H1 -1.271 1.534 -1.382
H2 1.036 -2.017 0.697
C3 -0.186 2.063 1.524
H4 -0.570 0.640 3.814
H5 3.177 0.050 -0.997
C6 -1.065 0.206 2.944
H7 0.698 0.134 1.739
H8 -0.585 -0.077 -3.523
C9 1.390 -1.867 -0.325
H10 0.273 2.486 2.418
C11 -0.555 -1.044 -3.023
H12 0.852 -2.577 -0.952
O13 -1.028 -0.949 -1.689
H14 -2.008 0.321 0.346
H15 -2.081 0.602 2.908
H16 0.413 2.343 0.661
C17 -1.011 -0.114 0.479
H18 1.957 1.386 -1.405
C19 2.149 0.376 -1.077
C20 1.152 -0.458 -0.780
C21 -0.311 0.550 1.664
H22 -1.216 -1.739 -3.530
H23 -1.169 -1.170 0.699
H24 -1.173 2.517 1.412
C25 -0.303 -0.043 -0.874
H26 0.468 -1.425 -3.058
O27 -0.354 1.250 -1.428
H28 -1.131 -0.872 3.093
H29 2.451 -2.103 -0.354

SMILES: C=C(C)[C@](O)(CC(C)C)OC

atom x y z
O1 -2.148 1.555 -2.502
H2 0.644 0.956 3.479
H3 2.422 -1.453 0.062
O4 0.751 1.718 0.597
C5 0.526 0.797 1.357
H6 -0.842 0.191 2.910
C7 -0.286 -1.232 -1.638
H8 1.783 0.038 -0.692
C9 -0.672 0.047 -1.680
C10 1.531 -0.871 -0.149
O11 0.745 -1.749 -0.954
N12 -1.814 0.377 -2.502
H13 -0.824 -1.980 -2.201
H14 0.679 -1.213 1.736
O15 -2.379 -0.506 -3.137
C16 -0.121 0.979 2.704
H17 -0.246 0.895 -1.169
N18 0.866 -0.497 1.056
H19 -0.613 1.945 2.725

SMILES: CC(=O)NCO/C=C/[N+](=O)[O-]

atom x y z
H1 0.141 -0.200 2.172
C2 -1.762 -1.019 1.599
C3 0.717 1.437 0.083
C4 -0.511 0.592 0.293
H5 1.114 0.862 -1.968
H6 3.086 -1.396 0.699
H7 1.267 -1.222 -0.647
C8 -1.528 0.569 -0.664
H9 -3.638 -1.661 0.774
C10 -0.643 -0.211 1.424
C11 1.635 0.882 -1.011
H12 -3.427 -0.239 -1.242
H13 -1.849 -1.632 2.485
H14 -1.443 1.191 -1.546
H15 1.275 1.510 1.016
H16 2.517 1.513 -1.122
C17 -2.766 -1.036 0.640
Cl18 3.112 -1.137 -2.069
O19 2.830 -0.497 0.477
C20 -2.647 -0.237 -0.493
C21 2.097 -0.520 -0.700
H22 0.424 2.449 -0.201

SMILES: O[C@H](Cl)CCc1ccccc1

atom x y z
O1 -1.354 2.036 -1.135
H2 0.408 -1.450 1.770
Cl3 2.459 -1.606 0.634
H4 -0.064 -0.919 -0.332
O5 1.177 0.453 1.712
C6 -0.224 0.145 -0.229
H7 -1.277 -0.880 -2.315
C8 1.351 -0.916 1.858
H9 0.213 1.948 0.757
H10 1.817 -1.074 2.821
C11 -1.100 0.847 -1.196
N12 -1.635 0.042 -2.160
C13 0.364 0.880 0.718
H14 -2.136 0.494 -2.903

SMILES: NC(=O)/C=C/OCCl

atom x y z
C1 -0.107 2.565 2.556
H2 0.446 0.893 3.763
H3 -0.929 -1.475 -0.196
C4 -0.731 -3.417 -2.473
C5 0.319 0.944 0.360
S6 -0.778 -1.621 -2.630
C7 0.511 0.448 1.648
H8 -1.447 -3.757 -1.729
H9 0.844 -0.573 1.772
C10 -0.083 2.269 0.194
H11 -0.228 2.663 -0.803
C12 0.298 1.258 2.758
F13 -0.312 3.352 3.625
H14 -0.609 4.120 1.181
C15 -0.299 3.091 1.293
H16 1.703 -1.451 -1.452
H17 0.269 -3.756 -2.212
H18 -1.005 -3.825 -3.443
C19 -0.262 -1.183 -0.996
C20 0.506 0.078 -0.832
H21 0.736 0.600 -1.754
N22 1.158 -1.224 -0.628

SMILES: CS[C@H]1N[C@@H]1c1ccc(F)cc1

atom x y z
H1 -0.281 -3.249 0.840
C2 -2.100 1.593 0.349
F3 -1.587 2.511 1.219
O4 2.373 1.104 -1.430
H5 2.569 1.690 -0.700
H6 -0.816 2.171 -1.219
H7 1.122 -3.214 1.931
C8 0.273 -2.651 1.561
H9 -2.444 0.742 0.932
C10 0.756 -1.404 0.891
B11 1.273 0.327 -1.230
H12 0.583 1.280 0.668
F13 -3.180 2.171 -0.241
H14 -0.402 -2.400 2.376
C15 0.179 0.627 -0.109
C16 -1.075 1.249 -0.696
H17 1.661 -0.744 -2.793
O18 -0.254 -0.595 0.547
O19 1.911 -1.132 0.659
H20 -1.525 0.564 -1.414
O21 0.966 -0.636 -2.139

SMILES: CC(=O)O[C@H](CC(F)F)B(O)O